Bond strengths, computed (isolated molecules, 298.15 K, from a machine-learned potential, ±0.5 kcal/mol)

**CSCCC(C)c1ccccc1**

| bond | radicals formed | bond dissociation enthalpy (kcal/mol) |
| --- | --- | --- |
| C-S | methyl radical, [CH3] + CC(CC[S])c1ccccc1 | 73.1 |
| C-S | C[S] + [CH2]CC(C)c1ccccc1 | 73.6 |
| C-C | [CH2]SC + [CH2]C(C)c1ccccc1 | 82.8 |
| C-C | [CH2]CSC + C[CH]c1ccccc1 | 76.3 |
| C-C | CSCC[CH]c1ccccc1 + methyl radical, [CH3] | 77.7 |
| C-C | C[CH]CCSC + phenyl radical, [c]1ccccc1 | 102.1 |
| C-H | [CH2]SCCC(C)c1ccccc1 + hydrogen atom, [H] | 93.1 |
| C-H | CS[CH]CC(C)c1ccccc1 + hydrogen atom, [H] | 92.8 |
| C-H | CSC[CH]C(C)c1ccccc1 + hydrogen atom, [H] | 97.9 |
| C-H | CSCC[C](C)c1ccccc1 + hydrogen atom, [H] | 87.6 |
| C-H | [CH2]C(CCSC)c1ccccc1 + hydrogen atom, [H] | 101.4 |
| C-H | CSCCC(C)c1[c]cccc1 + hydrogen atom, [H] | 111.8 |
| C-H | CSCCC(C)c1c[c]ccc1 + hydrogen atom, [H] | 112.3 |
| C-H | CSCCC(C)c1cc[c]cc1 + hydrogen atom, [H] | 112.8 |

**C#CC(C)CC(=O)OC**

| bond | radicals formed | bond dissociation enthalpy (kcal/mol) |
| --- | --- | --- |
| C-C | [C]#C + C[CH]CC(=O)OC | 123.7 |
| C-C | C#C[CH]CC(=O)OC + methyl radical, [CH3] | 78.8 |
| C-C | C#C[CH]C + [CH2]C(=O)OC | 74.1 |
| C-C | C#CC([CH2])C + CO[C]=O | 94.9 |
| C-O | C#CC(C)C[C]=O + methoxy radical, C[O] | 100.5 |
| C-O | C#CC(C)CC([O])=O + methyl radical, [CH3] | 88.3 |
| C-H | [C]#CC(C)CC(=O)OC + hydrogen atom, [H] | 133.2 |
| C-H | C#C[C](C)CC(=O)OC + hydrogen atom, [H] | 87.8 |
| C-H | C#CC([CH2])CC(=O)OC + hydrogen atom, [H] | 102.8 |
| C-H | C#CC(C)[CH]C(=O)OC + hydrogen atom, [H] | 95.4 |
| C-H | C#CC(C)CC(=O)O[CH2] + hydrogen atom, [H] | 99.5 |

**C#CC(C)CC(C)=O**

| bond | radicals formed | bond dissociation enthalpy (kcal/mol) |
| --- | --- | --- |
| C-C | [C]#C + C[CH]CC(C)=O | 123.7 |
| C-C | C#C[CH]CC(C)=O + methyl radical, [CH3] | 78.9 |
| C-C | C#C[CH]C + [CH2]C(C)=O | 72.3 |
| C-C | C#CC([CH2])C + acetyl radical, C[C]=O | 84.9 |
| C-C | C#CC(C)C[C]=O + methyl radical, [CH3] | 84.9 |
| C-H | [C]#CC(C)CC(C)=O + hydrogen atom, [H] | 133.1 |
| C-H | C#C[C](C)CC(C)=O + hydrogen atom, [H] | 86.7 |
| C-H | C#CC([CH2])CC(C)=O + hydrogen atom, [H] | 102.6 |
| C-H | C#CC(C)[CH]C(C)=O + hydrogen atom, [H] | 93.1 |
| C-H | C#CC(C)CC([CH2])=O + hydrogen atom, [H] | 96.4 |

**C#CC(C)CC(N)=O**

| bond | radicals formed | bond dissociation enthalpy (kcal/mol) |
| --- | --- | --- |
| C-C | [C]#C + C[CH]CC(N)=O | 123.6 |
| C-C | C#C[CH]CC(N)=O + methyl radical, [CH3] | 78.4 |
| C-C | C#C[CH]C + [CH2]C(N)=O | 74.7 |
| C-C | C#CC([CH2])C + N[C]=O | 88.7 |
| C-N | C#CC(C)C[C]=O + amino radical, [NH2] | 99.0 |
| C-H | [C]#CC(C)CC(N)=O + hydrogen atom, [H] | 133.0 |
| C-H | C#C[C](C)CC(N)=O + hydrogen atom, [H] | 86.6 |
| C-H | C#CC([CH2])CC(N)=O + hydrogen atom, [H] | 102.7 |
| C-H | C#CC(C)[CH]C(N)=O + hydrogen atom, [H] | 95.5 |
| N-H | C#CC(C)CC([NH])=O + hydrogen atom, [H] | 112.5 |